# Tautomers (computed, isolated molecules, 298.15 K, from a machine-learned potential, ±0.8 kcal/mol)

tautomer A,tautomer B,ΔH (A to B) (kcal/mol),ΔG (A to B) (kcal/mol),B at equilibrium (%)
CC(=O)NC1CCC(B(O)O)N(C#N)C1C(N)=O,C=C(O)NC1CCC(B(O)O)N(C#N)C1C(N)=O,27.5,28.1,<1
CC(=O)NC1CCC(B(O)O)N(C#N)C1C(N)=O,CC(=O)NC1CCC(B(O)O)N(C#N)C1=C(N)O,15.2,16.0,<1
CC(=O)NC1CCC(B(O)O)N(C#N)C1C(N)=O,C=C(O)NC1CCC(B(O)O)N(C#N)C1C(=N)O,38.6,39.8,<1
CC(=O)NC1CCC(B(O)O)N(C#N)C1C(N)=O,CC(O)=NC1CCC(B(O)O)N(C#N)C1=C(N)O,35.8,36.1,<1
CC(=O)NC1CCC(F)(C#Cc2cccnc2)CC1(N)C(F)F,C=C(O)NC1CCC(F)(C#Cc2cccnc2)CC1(N)C(F)F,32.2,33.1,<1
CC(=O)NC1CCC(F)(C#Cc2cccnc2)CC1(N)C(F)F,CC(O)=NC1CCC(F)(C#Cc2cccnc2)CC1(N)C(F)F,13.2,13.6,<1
CC(=O)NC1CCC(N=Cc2n[nH]c3cnncc23)C1,C=C(O)NC1CCC(N=Cc2nnc3cn[nH]cc2-3)C1,31.2,32.1,<1
CC(=O)NC1CCC(N=Cc2n[nH]c3cnncc23)C1,C=C(O)NC1CCC(NC=C2N=Nc3cnncc32)C1,36.2,37.1,<1
CC(=O)NC1CCC(N=Cc2n[nH]c3cnncc23)C1,C=C(O)NC1CCC(N=Cc2[nH]nc3cnncc23)C1,27.1,28.3,<1
CC(=O)NC1CCC(N=Cc2n[nH]c3cnncc23)C1,CC(=O)NC1CCC(NC=C2N=Nc3cnncc32)C1,9.4,10.1,<1
CC(=O)NC1CCC(P(C)C)SCC1N(CCO)C(=O)O,C=C(O)NC1CCC(P(C)C)SCC1N(CCO)C(=O)O,28.5,27.6,<1
CC(=O)NC1CCC(P(C)C)SCC1N(CCO)C(=O)O,CC(O)=NC1CCC(P(C)C)SCC1N(CCO)C(=O)O,15.7,15.8,<1
CC(=O)NC1CCC(SCCNO)CC1,C=C(O)NC1CCC(SCCNO)CC1,27.0,28.7,<1
CC(=O)NC1CCC(SCCNO)CC1,CC(O)=NC1CCC(SCCNO)CC1,11.3,11.9,<1
CC(=O)NC1CCC1COC1CCCS1,C=C(O)NC1CCC1COC1CCCS1,26.4,27.7,<1
CC(=O)NC1CCC1COC1CCCS1,CC(O)=NC1CCC1COC1CCCS1,13.3,13.8,<1
CC(=O)NC1CCC2CCCCNC21,CC(O)=NC1CCC2CCCCNC21,13.1,14.0,<1
CC(=O)NC1CCC2CCCCNC21,C=C(O)NC1CCC2CCCCNC21,27.7,27.9,<1